Computed geometry (isolated molecules, Å, at the energy minimum)

O=C1[C@@H](S)CC[C@@H]1Cl, C5H7ClOS

Rotational constants (GHz): 2.792, 0.997, 0.828

15
O=C1[C@@H](S)CC[C@@H]1Cl
H 1.4748 0.9885 1.5806
C -0.6060 0.8646 0.9490
O -2.3816 0.0067 -0.4826
C 1.0849 -0.6498 0.1582
C -1.2298 -0.0118 -0.1405
H 1.0655 -1.3612 0.9831
H 1.1431 1.5021 -0.0805
C -0.1320 -0.8873 -0.7374
C 0.8865 0.7759 0.6923
H -1.0489 -0.2312 -2.8194
H -0.4477 -1.9243 -0.8046
S 0.2237 -0.2422 -2.4037
H 2.0272 -0.7720 -0.3717
Cl -1.0282 0.0805 2.5066
H -1.0316 1.8614 0.9706

C=C[C@@H](S/C=C\C(=O)OC)C1CC1, C10H14O2S

Rotational constants (GHz): 1.564, 0.302, 0.263

27
C=C[C@@H](S/C=C\C(=O)OC)C1CC1
H -1.2074 -4.0122 2.5750
C -2.1010 -2.0717 1.9448
C 0.8076 1.0799 -0.2759
C 1.5573 -1.7029 0.8330
H -2.2388 -1.0878 2.3688
H 2.4838 -0.7907 2.4916
C -0.8259 -2.3154 1.1934
C -1.0316 -2.9482 2.5384
H -0.4868 4.8092 -4.2264
H 0.1498 -0.5935 1.9822
O 0.1319 3.5685 -2.7667
H -3.0021 -2.5412 1.5825
C -0.1250 2.4278 -2.0992
H -0.8380 3.0857 -4.5374
H 1.5841 0.9233 0.4628
C 2.5964 -1.4213 1.6187
C 0.1753 -1.1956 1.0708
H 3.5798 -1.8194 1.4158
C -0.8190 3.8746 -3.7896
S -0.4121 -0.1463 -0.3162
H -0.4554 -2.5530 3.3623
H -0.8816 -2.9679 0.3314
H -1.8130 3.9809 -3.3629
C 0.8750 2.1655 -1.0670
H 1.6850 2.8692 -0.9514
H 1.6872 -2.3339 -0.0398
O -1.0754 1.7164 -2.3390

CCN1CC[C@@H](CCOC(C)=O)[C@H](OC(F)(F)F)C1, C12H20F3NO3

Rotational constants (GHz): 0.493, 0.209, 0.156

39
CCN1CC[C@@H](CCOC(C)=O)[C@H](OC(F)(F)F)C1
H 5.4312 1.9773 1.5782
F 0.6067 -3.2314 -0.3546
H 1.5771 3.1755 -0.5151
H -6.3803 -0.6381 -1.9286
N 2.3015 1.4280 0.3373
H -1.8065 -2.2949 -0.0315
C 0.1347 1.6029 -0.7820
H -2.0613 0.3994 -1.3944
C 1.1900 2.3203 0.0389
H 3.0163 2.4643 2.0372
H 0.7359 2.7057 0.9689
H -0.7005 2.2763 -0.9789
H -5.1657 -1.3471 -3.0181
H 1.3413 0.6198 2.0518
H -0.9020 -0.8611 -1.7949
C 0.8890 -2.7847 0.8795
C -2.3045 -1.3559 -0.2395
C -5.5385 -1.3175 -1.9961
F 2.2251 -2.7822 0.9780
H -5.8411 -2.3263 -1.7257
H 1.2803 -0.8972 -0.5930
H 3.5583 3.0540 0.4687
F 0.4109 -3.6593 1.7478
H 4.9654 0.9966 0.1824
O -3.4214 -1.7195 -1.0732
C 4.6457 1.3482 1.1620
H 2.6535 -0.3531 1.3660
C 3.3603 2.1460 1.0393
C -4.4453 -0.8488 -1.0828
H 0.5654 1.3218 -1.7465
H -2.6801 -0.9279 0.6879
O -4.4636 0.1711 -0.4407
O 0.3419 -1.5955 1.1312
H -0.8833 0.6582 0.8507
C 0.8069 -0.4956 0.3049
H 4.5376 0.4869 1.8181
C 1.8212 0.2971 1.1112
C -1.4107 -0.3640 -0.9650
C -0.3913 0.3507 -0.0794

COC(=O)[C@@H]1CC[C@H]2CCCN[C@@H]2C1, C11H19NO2

Rotational constants (GHz): 1.620, 0.349, 0.303

33
COC(=O)[C@@H]1CC[C@H]2CCCN[C@@H]2C1
H -2.4010 0.4737 -0.0473
C 2.0420 -2.6647 0.4014
H -1.0730 -1.7046 0.3160
H 0.1542 1.8114 -1.0291
H 2.1852 -0.9389 1.4770
H -1.0859 5.3435 0.8365
H -0.7436 -3.3176 -1.5317
H 0.3020 -3.8799 0.6434
C -1.0102 2.7366 0.4648
H -2.2235 1.3358 -1.5594
H 1.3631 -4.4058 -0.6628
C -1.6906 0.7123 -0.8409
H -2.0399 -1.1345 -1.9000
H -0.8092 4.5146 2.3750
C -0.3672 4.7694 1.4155
H 0.5502 5.3303 1.5520
H -0.5509 -0.3236 -2.3500
O -2.1461 2.9621 0.7977
H 2.6049 -3.2157 1.1542
O 0.0074 3.5834 0.7083
C 0.7486 -0.6508 0.0704
H 2.7391 -2.3944 -0.4077
H 1.4082 -0.3643 -0.7708
H -0.3822 0.3404 1.5871
C 0.2596 0.6191 0.7470
H 1.1051 1.1821 1.1478
C -1.1956 -0.5700 -1.4993
N 1.4586 -1.4846 1.0309
C -0.5294 1.4919 -0.2371
C 0.0948 -2.7242 -1.1614
C -0.4163 -1.4394 -0.5212
H 0.7083 -2.4637 -2.0309
C 0.9333 -3.5296 -0.1755